Conformers (computed, gas phase, atoms numbered as in the SMILES, hydrogens last, machine-learned potential, ±0.4 kJ/mol)

N#C[C@@H](Cc1ccccc1)c1ccc(N)cc1:

| conformer | shape | energy above the lowest (kJ/mol) |
| --- | --- | --- |
| 1 | C2-C3-C4-C5 -174°; C3-C4-C5-C6 83°; C2-C3-C11-C12 -41°; C13-C14-N15-H28 157° | 0.00 |
| 2 | C2-C3-C4-C5 66°; C3-C4-C5-C6 -86°; C2-C3-C11-C12 150°; C13-C14-N15-H28 -157° | 0.27 |
| 3 | C2-C3-C4-C5 67°; C3-C4-C5-C6 91°; C2-C3-C11-C12 -30°; C13-C14-N15-H28 -26° | 0.74 |
| 4 | C2-C3-C4-C5 -63°; C3-C4-C5-C6 -87°; C2-C3-C11-C12 150°; C13-C14-N15-H28 -157° | 3.28 |

N#C[C@@H](Cc1ccco1)c1ccc(F)cc1:

| conformer | shape | energy above the lowest (kJ/mol) |
| --- | --- | --- |
| 1 | C2-C3-C4-C5 -176°; C3-C4-C5-C6 -115°; C2-C3-C10-C11 149° | 0.00 |
| 2 | C2-C3-C4-C5 68°; C3-C4-C5-C6 -79°; C2-C3-C10-C11 148° | 3.66 |
| 3 | C2-C3-C4-C5 -63°; C3-C4-C5-C6 111°; C2-C3-C10-C11 155° | 3.90 |
| 4 | C2-C3-C4-C5 -179°; C3-C4-C5-C6 84°; C2-C3-C10-C11 -37° | 4.70 |
| 5 | C2-C3-C4-C5 66°; C3-C4-C5-C6 96°; C2-C3-C10-C11 149° | 6.95 |

N#C[C@@H](Cc1cccs1)B(O)O:

| conformer | shape | energy above the lowest (kJ/mol) |
| --- | --- | --- |
| 1 | C2-C3-C4-C5 66°; C3-C4-C5-C6 90°; C2-C3-B10-O11 178°; C3-B10-O11-H19 -180°; C3-B10-O12-H20 -2° | 0.00 |
| 2 | C2-C3-C4-C5 -172°; C3-C4-C5-C6 -121°; C2-C3-B10-O11 29°; C3-B10-O11-H19 178°; C3-B10-O12-H20 0° | 7.11 |
| 3 | C2-C3-C4-C5 -172°; C3-C4-C5-C6 51°; C2-C3-B10-O11 1°; C3-B10-O11-H19 -1°; C3-B10-O12-H20 3° | 10.92 |
| 4 | C2-C3-C4-C5 -171°; C3-C4-C5-C6 95°; C2-C3-B10-O11 100°; C3-B10-O11-H19 -178°; C3-B10-O12-H20 179° | 19.69 |

N#C[C@@H](Cc1cccs1)C(F)(F)F:

| conformer | shape | energy above the lowest (kJ/mol) |
| --- | --- | --- |
| 1 | C2-C3-C4-C5 -65°; C3-C4-C5-C6 89°; C2-C3-C10-F11 56° | 0.00 |
| 2 | C2-C3-C4-C5 -171°; C3-C4-C5-C6 -113°; C2-C3-C10-F11 171° | 6.20 |
| 3 | C2-C3-C4-C5 63°; C3-C4-C5-C6 -73°; C2-C3-C10-F11 -55° | 6.57 |

19
N#C[C@@H](Cc1cccs1)C(F)(F)F conformer 1, 0.00 kJ/mol
N 2.855 0.322 0.322
C 1.982 -0.192 -0.234
C 0.848 -0.799 -0.933
C -0.363 0.155 -0.953
C -0.890 0.407 0.423
C -0.514 1.382 1.304
C -1.173 1.276 2.560
C -2.034 0.219 2.609
S -2.052 -0.647 1.132
C 1.264 -1.203 -2.340
F 2.315 -2.018 -2.321
F 1.576 -0.144 -3.087
F 0.261 -1.845 -2.945
H 0.579 -1.722 -0.416
H -0.061 1.097 -1.408
H -1.130 -0.289 -1.586
H 0.218 2.139 1.064
H -1.015 1.953 3.384
H -2.666 -0.090 3.424

19
N#C[C@@H](Cc1cccs1)C(F)(F)F conformer 2, 6.20 kJ/mol
N 3.891 0.417 -1.508
C 2.759 0.254 -1.347
C 1.336 0.031 -1.074
C 1.105 0.001 0.451
C -0.264 -0.439 0.858
C -1.237 0.305 1.464
C -2.430 -0.431 1.703
C -2.340 -1.722 1.271
S -0.807 -2.049 0.582
C 0.513 1.099 -1.787
F -0.785 0.817 -1.731
F 0.854 1.182 -3.073
F 0.696 2.302 -1.238
H 1.047 -0.923 -1.518
H 1.860 -0.664 0.872
H 1.296 0.995 0.853
H -1.102 1.345 1.721
H -3.310 -0.022 2.174
H -3.083 -2.499 1.327

19
N#C[C@@H](Cc1cccs1)C(F)(F)F conformer 3, 6.57 kJ/mol
N -1.444 0.370 2.731
C -1.089 0.917 1.777
C -0.582 1.612 0.592
C 0.824 1.112 0.198
C 0.902 -0.328 -0.205
C 0.823 -1.437 0.594
C 0.914 -2.650 -0.140
C 1.065 -2.439 -1.481
S 1.095 -0.771 -1.854
C -1.605 1.528 -0.536
F -1.959 0.281 -0.822
F -2.711 2.200 -0.210
F -1.106 2.083 -1.644
H -0.512 2.673 0.837
H 1.469 1.284 1.059
H 1.185 1.752 -0.605
H 0.694 -1.385 1.665
H 0.871 -3.631 0.307
H 1.166 -3.171 -2.263

N#C[C@@H](Cc1cccs1)C(F)F:

| conformer | shape | energy above the lowest (kJ/mol) |
| --- | --- | --- |
| 1 | C2-C3-C4-C5 65°; C3-C4-C5-C6 -78°; C2-C3-C10-F11 179° | 0.00 |
| 2 | C2-C3-C4-C5 -65°; C3-C4-C5-C6 89°; C2-C3-C10-F11 -69° | 1.36 |
| 3 | C2-C3-C4-C5 -177°; C3-C4-C5-C6 -105°; C2-C3-C10-F11 56° | 1.77 |
| 4 | C2-C3-C4-C5 -68°; C3-C4-C5-C6 -88°; C2-C3-C10-F11 -70° | 4.18 |
| 5 | C2-C3-C4-C5 -172°; C3-C4-C5-C6 -109°; C2-C3-C10-F11 -77° | 8.69 |

19
N#C[C@@H](Cc1cccs1)C(F)F conformer 1, 0.00 kJ/mol
N -0.501 1.244 2.782
C -0.013 0.347 2.241
C 0.563 -0.795 1.528
C -0.396 -1.300 0.430
C -0.631 -0.305 -0.666
C -1.444 0.796 -0.649
C -1.386 1.544 -1.856
C -0.530 0.998 -2.768
S 0.207 -0.423 -2.165
C 1.925 -0.414 0.966
F 2.441 -1.494 0.328
F 2.764 -0.103 1.980
H 0.737 -1.594 2.251
H 0.022 -2.220 0.025
H -1.344 -1.552 0.903
H -2.054 1.063 0.201
H -1.955 2.442 -2.038
H -0.298 1.349 -3.760
H 1.892 0.419 0.267

19
N#C[C@@H](Cc1cccs1)C(F)F conformer 2, 1.36 kJ/mol
N 1.136 2.538 -0.944
C 1.282 1.517 -0.422
C 1.476 0.213 0.216
C 0.485 -0.830 -0.334
C -0.930 -0.491 0.007
C -1.811 0.272 -0.708
C -3.059 0.441 -0.048
C -3.101 -0.194 1.160
S -1.629 -1.001 1.495
C 2.921 -0.227 0.035
F 3.162 -0.526 -1.262
F 3.125 -1.356 0.757
H 1.314 0.338 1.289
H 0.597 -0.885 -1.416
H 0.761 -1.800 0.077
H -1.568 0.703 -1.668
H -3.886 1.004 -0.452
H -3.916 -0.241 1.861
H 3.643 0.522 0.355

19
N#C[C@@H](Cc1cccs1)C(F)F conformer 3, 1.77 kJ/mol
N -2.029 -2.806 2.386
C -1.690 -1.948 1.690
C -1.212 -0.851 0.845
C 0.299 -0.633 1.054
C 0.819 0.529 0.268
C 1.562 0.503 -0.880
C 1.838 1.801 -1.393
C 1.293 2.789 -0.626
S 0.453 2.149 0.722
C -1.537 -1.122 -0.614
F -2.866 -1.318 -0.764
F -0.906 -2.247 -1.029
H -1.756 0.053 1.124
H 0.477 -0.494 2.120
H 0.828 -1.535 0.750
H 1.896 -0.416 -1.338
H 2.415 1.991 -2.284
H 1.346 3.854 -0.773
H -1.229 -0.300 -1.257

19
N#C[C@@H](Cc1cccs1)C(F)F conformer 4, 4.18 kJ/mol
N -2.578 1.215 -1.370
C -2.051 0.598 -0.547
C -1.400 -0.169 0.517
C -0.023 0.414 0.888
C 0.979 0.261 -0.212
C 1.807 -0.807 -0.437
C 2.615 -0.648 -1.594
C 2.386 0.542 -2.226
S 1.191 1.462 -1.422
C -2.326 -0.231 1.724
F -2.422 0.987 2.304
F -1.793 -1.076 2.640
H -1.273 -1.193 0.161
H -0.147 1.459 1.166
H 0.333 -0.120 1.768
H 1.841 -1.670 0.213
H 3.335 -1.374 -1.937
H 2.856 0.925 -3.115
H -3.329 -0.575 1.479

N#C[C@@H](Cc1cccs1)c1ccccc1:

| conformer | shape | energy above the lowest (kJ/mol) |
| --- | --- | --- |
| 1 | C2-C3-C4-C5 -176°; C3-C4-C5-C6 -99°; C2-C3-C10-C11 -38° | 0.00 |
| 2 | C2-C3-C4-C5 67°; C3-C4-C5-C6 -79°; C2-C3-C10-C11 -28° | 0.59 |
| 3 | C2-C3-C4-C5 -63°; C3-C4-C5-C6 90°; C2-C3-C10-C11 -31° | 2.79 |
| 4 | C2-C3-C4-C5 -66°; C3-C4-C5-C6 -95°; C2-C3-C10-C11 150° | 6.18 |